**Bonds broken and formed, calculated (isolated molecules, 298.15 K, bond dissociation enthalpies in kJ/mol, machine-learned potential, ±2 kJ/mol)**

[SiH3]OCc1ccc(Cl)cc1 + CCl → C[SiH2]OCc1ccc(Cl)cc1 + Cl; broken Si-H in [SiH3]OCc1ccc(Cl)cc1 388.1, C-Cl in CCl 349.7; formed Si-C in C[SiH2]OCc1ccc(Cl)cc1 387.6, H-Cl in Cl 431.1; ΔH 737.8 - 818.7 = -80.9 kJ/mol

C#Cc1nccc(O)n1 + ClCl → C#CCl + Oc1ccnc(Cl)n1; broken C-C in C#Cc1nccc(O)n1 557.1, Cl-Cl in ClCl 242.0; formed C-Cl in C#CCl 458.6, C-Cl in Oc1ccnc(Cl)n1 391.6; ΔH 799.1 - 850.2 = -51.1 kJ/mol

CC#CC1CCN=N1 + N → CN + C#CC1CCN=N1; broken C-C in CC#CC1CCN=N1 528.8, N-H in N 448.6; formed C-N in CN 352.4, C-H in C#CC1CCN=N1 559.4; ΔH 977.4 - 911.8 = 65.6 kJ/mol

C=C(C)C(=O)C(=O)CCl + CCl → CC(=O)CCl + C=C(C)C(=O)Cl; broken C-C in C=C(C)C(=O)C(=O)CCl 300.0, C-Cl in CCl 349.7; formed C-C in CC(=O)CCl 354.7, C-Cl in C=C(C)C(=O)Cl 349.0; ΔH 649.7 - 703.7 = -54.0 kJ/mol

Sc1ccnc(C2CC2)n1 + C → CC1CC1 + Sc1ccncn1; broken C-C in Sc1ccnc(C2CC2)n1 476.6, C-H in C 438.0; formed C-C in CC1CC1 412.3, C-H in Sc1ccncn1 455.6; ΔH 914.6 - 867.9 = 46.7 kJ/mol

CCc1ccc(C=O)cn1 + OO → CO + O=Cc1ccc(CO)nc1; broken C-C in CCc1ccc(C=O)cn1 327.6, O-O in OO 209.5; formed C-O in CO 384.1, C-O in O=Cc1ccc(CO)nc1 349.4; ΔH 537.1 - 733.5 = -196.4 kJ/mol

COc1ccc(CC(=O)CBr)cc1 + CCl → C + COc1ccc(C(Cl)C(=O)CBr)cc1; broken H-C in COc1ccc(CC(=O)CBr)cc1 343.6, C-Cl in CCl 349.7; formed H-C in C 438.0, C-Cl in COc1ccc(C(Cl)C(=O)CBr)cc1 262.1; ΔH 693.3 - 700.1 = -6.8 kJ/mol